## Geometry, computed (gas phase, Å, at the energy minimum)

19
C7H6N4OS
C 1.252 0.456 0.728
C 0.322 -1.623 0.573
H -3.462 -1.643 -1.242
C 0.211 1.029 -0.030
H -1.316 -2.914 -0.993
H 1.505 4.134 0.169
S 0.332 -3.342 0.967
H 1.566 -3.286 1.480
H -0.462 2.932 -0.818
N 2.343 2.461 1.011
C 1.369 3.070 0.291
N -1.740 -2.071 -0.618
C 0.293 2.410 -0.247
C -0.767 -1.140 -0.235
N 1.287 -0.876 1.022
C -0.819 0.192 -0.524
H -1.617 0.592 -1.131
O -2.586 -1.557 -1.629
N 2.288 1.175 1.228

Structure: ONc1cc2ccnnc2nc1S

31
C14H13BrN2O
H -1.441 1.458 -3.167
N -0.392 -0.776 0.828
C 2.624 1.028 -0.127
C -4.096 -2.127 -0.424
C -0.491 1.598 -1.478
H 4.517 2.031 -0.150
C 0.423 -0.178 0.040
H -5.050 -2.516 -0.751
C 3.359 0.112 2.389
C -1.833 -2.417 -0.252
H 2.357 1.395 -1.107
H 1.450 -0.876 2.407
H -2.699 0.546 1.134
O -0.717 1.983 -2.820
C -1.656 -1.180 0.376
H -1.410 1.659 -0.890
H 3.645 -0.252 3.366
H 0.210 2.325 -1.072
C 1.748 0.210 0.590
C 2.131 -0.244 1.857
H -0.642 -0.521 -1.774
N -3.018 -2.879 -0.647
C -2.784 -0.403 0.626
H -0.974 -3.050 -0.434
C 0.090 0.187 -1.385
C -4.010 -0.893 0.209
H 5.182 1.212 2.087
H 0.975 0.128 -2.016
Br -5.576 0.117 0.497
C 3.853 1.391 0.414
C 4.225 0.933 1.670

Structure: OCC/C(=N\c1cncc(Br)c1)c1ccccc1

20
C5H9NO5
C 0.704 0.223 -0.408
O -1.540 1.053 -0.198
C -0.849 -0.747 1.280
C -0.456 0.533 0.549
C 2.294 1.118 -1.852
H 2.600 2.105 -2.178
O -2.024 -1.601 -0.647
H -1.643 -0.499 1.987
N 0.005 1.493 1.506
C -1.386 -1.808 0.360
O 1.234 1.337 -0.911
H -0.004 -1.139 1.836
H 0.328 2.318 1.018
H 1.932 0.529 -2.690
H -1.526 -3.652 0.168
O 1.068 -0.891 -0.688
H -1.952 0.305 -0.658
O -1.130 -3.042 0.804
H -0.771 1.770 2.094
H 3.117 0.595 -1.373

Structure: COC(=O)[C@@](N)(O)CC(=O)O

16
C7H5NO2S
C -4.302 -1.155 0.925
C 2.804 1.270 1.259
C -0.248 -0.617 -1.936
N -0.937 -0.241 0.249
O 1.517 0.747 0.911
H 3.570 0.514 1.111
S -1.858 -1.156 -1.972
C 0.064 -0.169 -0.681
C 1.410 0.362 -0.359
O 2.300 0.430 -1.173
H 0.400 -0.642 -2.795
C -2.013 -0.743 -0.293
H 2.729 1.544 2.304
H 3.035 2.137 0.647
H -5.230 -1.323 1.413
C -3.241 -0.957 0.388

Structure: C#Cc1nc(C(=O)OC)cs1

51
C22H28S
C -4.460 0.949 -2.143
H 0.819 1.928 -1.917
H 3.335 1.697 -0.202
H 2.881 -2.571 -1.103
H -4.848 -1.150 -2.102
H 3.183 1.602 2.179
H 2.266 3.083 -0.269
H -2.618 -3.093 1.596
C -3.022 1.814 -0.404
H -0.110 -0.190 -0.787
H 1.840 -2.675 1.760
H -1.337 -1.236 2.630
H -2.543 2.645 0.094
C -2.685 -2.100 1.174
C 0.803 -2.106 -0.732
H 0.160 3.108 0.881
C -4.333 -0.318 -1.638
C 1.410 -0.133 0.731
H 1.970 -3.885 -0.387
C -2.848 0.510 0.125
H -5.071 1.129 -3.016
H 0.020 -2.437 -0.043
C 1.478 1.407 0.840
H 2.477 1.919 -2.473
C -3.438 -1.872 0.054
C -3.805 2.027 -1.510
C 0.904 -0.581 -0.653
H 0.676 -0.467 1.474
C 1.764 0.002 -1.775
H 1.637 1.375 3.008
C 0.069 2.025 0.774
H 3.529 -0.521 0.420
C -1.963 -1.043 1.769
H -3.930 3.029 -1.894
C -3.537 -0.569 -0.494
H 1.363 -0.319 -2.740
H 3.520 -2.836 1.274
C 2.289 1.991 -0.330
C 2.108 -2.803 -0.364
C 2.723 -0.838 1.089
H -3.974 -2.680 -0.426
H 2.033 2.930 2.271
H 2.782 -0.390 -1.715
C -2.020 0.233 1.258
C 2.123 1.848 2.154
H -0.413 1.837 -0.182
C 2.575 -2.355 1.014
H 3.028 -0.560 2.097
S -1.103 1.511 2.072
C 1.812 1.524 -1.703
H 0.484 -2.395 -1.736

Structure: C[C@@]1(CSc2cccc3ccccc23)CCC[C@H]2CCCC[C@H]21